Torsional energies, calculated (gas phase, the rest relaxed at each angle, atoms numbered as in the SMILES, hydrogens last, machine-learned potential, ±0.004 eV):

C#C[C@@H]1CC[C@@H]1N:

C5-C6-N7-H15 angle (degrees),relative energy (eV)
-120,0.077
-60,0.009
0,0.082
60,0.091
120,0.182
180,0.032

CNOC(C)=O:

C1-N2-O3-C4 angle (degrees),relative energy (eV)
-120,0.008
-60,0.103
0,0.485
60,0.103
120,0.008
180,0.098

O=CC1=CCCS1(=O)=O:

O1-C2-C3-C4 angle (degrees),relative energy (eV)
-120,0.213
-60,0.132
0,0.000
60,0.132
120,0.213
180,0.063